Bonds broken and formed (calculated, isolated molecules, 298.15 K, bond dissociation enthalpies in kcal/mol, ±0.5 kcal/mol):

CCC(=O)OCC(C)C + hydrogen fluoride (F) -> CCC(=O)OCF + propane (CCC)
Broken: C-C in CCC(=O)OCC(C)C 88.2, F-H in hydrogen fluoride (F) 136.3
Formed: C-F in CCC(=O)OCF 115.1, C-H in propane (CCC) 98.4
ΔH = 224.5 - 213.5 = 11.0 kcal/mol

FC(F)C(=S)CCl + hydrogen peroxide (OO) -> OC(F)F + OC(=S)CCl
Broken: C-C in FC(F)C(=S)CCl 83.3, O-O in hydrogen peroxide (OO) 50.1
Formed: C-O in OC(F)F 111.9, C-O in OC(=S)CCl 103.7
ΔH = 133.4 - 215.6 = -82.2 kcal/mol